Bond strengths (calculated, isolated molecules, 298.15 K, some bonds left out, ±0.02 eV)

O=C(CS)OO[N+](=O)[O-]

bond,radicals formed,bond dissociation enthalpy (eV)
N-O,[O]OC(=O)CS + O=[N+][O-],1.244
O-O,[O]C(=O)CS + [O][N+](=O)[O-],1.281
C-S,[CH2]C(=O)OO[N+](=O)[O-] + [SH],2.974
C-H,O=C([CH]S)OO[N+](=O)[O-] + [H],3.631
S-H,O=C(C[S])OO[N+](=O)[O-] + [H],3.822

CC(=O)OP(=O)(O)O

bond,radicals formed,bond dissociation enthalpy (eV)
C-C,[CH3] + O=[C]OP(=O)(O)O,4.212
C-H,[CH2]C(=O)OP(=O)(O)O + [H],4.270
C-O,C[C]=O + [O]P(=O)(O)O,4.402
O-P,CC([O])=O + O=[P](O)O,4.775
O-H,CC(=O)OP([O])(=O)O + [H],5.036
O-P,CC(=O)O[P](=O)O + [OH],5.354

CCC(=O)OP(=O)(O)O

bond,radicals formed,bond dissociation enthalpy (eV)
C-C,[CH3] + [CH2]C(=O)OP(=O)(O)O,3.764
C-H,C[CH]C(=O)OP(=O)(O)O + [H],4.029
C-C,[CH2]C + O=[C]OP(=O)(O)O,4.186
C-O,CC[C]=O + [O]P(=O)(O)O,4.416
C-H,[CH2]CC(=O)OP(=O)(O)O + [H],4.432
O-P,CCC([O])=O + O=[P](O)O,4.802
O-H,CCC(=O)OP([O])(=O)O + [H],5.032
O-P,CCC(=O)O[P](=O)O + [OH],5.353

NCC(=O)OP(=O)(O)O

bond,radicals formed,bond dissociation enthalpy (eV)
C-H,N[CH]C(=O)OP(=O)(O)O + [H],3.370
C-N,[NH2] + [CH2]C(=O)OP(=O)(O)O,3.567
C-C,[CH2]N + O=[C]OP(=O)(O)O,3.876
C-O,NC[C]=O + [O]P(=O)(O)O,4.377
N-H,[NH]CC(=O)OP(=O)(O)O + [H],4.412
O-H,NCC(=O)OP([O])(=O)O + [H],4.932
O-P,NCC(=O)O[P](=O)O + [OH],5.359